Relaxed molecules, calculated positions (Å). Atoms in the order of the SMILES, hydrogens last

{"atoms": ["C", "C", "C", "C", "C", "C", "C", "C", "O", "O", "C", "C", "O", "H", "H", "H", "H", "H", "H", "H", "H", "H", "H", "H", "H"],
 "positions": [[-4.501, 0.488, 2.139], [-3.144, 0.646, 1.622], [-2.02, 0.769, 1.206], [-0.672, 0.908, 0.68], [-0.509, 1.804, -0.55], [0.848, 1.381, -1.12], [0.858, -0.14, -0.98], [2.219, -0.741, -0.753], [3.091, -0.217, -0.107], [2.329, -1.942, -1.325], [3.566, -2.615, -1.054], [-0.04, -0.42, 0.241], [-0.202, -1.493, 0.751], [-5.043, 1.43, 2.091], [-5.048, -0.251, 1.558], [-4.479, 0.158, 3.175], [-0.003, 1.278, 1.468], [-0.553, 2.861, -0.301], [-1.31, 1.588, -1.259], [0.994, 1.705, -2.148], [1.657, 1.792, -0.516], [0.384, -0.633, -1.83], [4.402, -2.03, -1.426], [3.498, -3.565, -1.572], [3.681, -2.765, 0.015]]}

SMILES: CC#C[C@@H]1CC[C@@H](C(=O)OC)C1=O


{"atoms": ["N", "C", "C", "C", "N", "O", "H", "H", "H", "H", "H", "H", "H", "H"],
 "positions": [[0.009, 1.466, 1.128], [0.304, 1.299, -0.293], [-0.655, 0.306, -0.927], [-0.499, -1.105, -0.461], [0.412, -1.422, 0.37], [0.371, -2.8, 0.644], [0.55, 2.232, 1.505], [0.294, 0.632, 1.624], [0.164, 2.263, -0.78], [1.333, 0.976, -0.489], [-0.532, 0.314, -2.013], [-1.681, 0.622, -0.725], [-1.168, -1.872, -0.843], [1.1, -2.912, 1.257]]}

SMILES: NCC/C=N/O


{"atoms": ["C", "C", "C", "C", "C", "N", "C", "F", "O", "C", "H", "H", "H", "H", "H", "H", "H", "H", "H", "H"],
 "positions": [[-2.014, 3.376, 1.273], [-1.378, 2.574, 0.635], [-0.617, 1.574, -0.107], [-0.65, 0.211, 0.6], [0.094, -0.823, -0.195], [1.267, -1.285, -0.023], [2.027, -0.801, 1.086], [2.184, 0.585, 1.044], [-0.653, -1.246, -1.225], [-0.044, -2.212, -2.084], [-2.569, 4.091, 1.826], [-1.031, 1.471, -1.11], [0.418, 1.902, -0.205], [-0.217, 0.309, 1.591], [-1.683, -0.117, 0.699], [3.025, -1.225, 1.045], [1.556, -1.037, 2.042], [-0.784, -2.42, -2.849], [0.867, -1.811, -2.52], [0.2, -3.112, -1.527]]}

SMILES: C#CCC/C(=N\CF)OC